Conformers, computed (gas phase, atoms numbered as in the SMILES, hydrogens last, from a machine-learned potential, ±0.4 kJ/mol)

CN(C)[C@H]1C[C@@H]1CC(=O)O:

{"conformer": "1", "shape": "C1-N2-C4-C5 83°; C5-C6-C7-C8 -156°; C6-C7-C8-O9 -4°; C7-C8-O10-H23 179°", "relative_energy_kj_per_mol": 0.0}
{"conformer": "2", "shape": "C1-N2-C4-C5 -153°; C5-C6-C7-C8 -147°; C6-C7-C8-O9 113°; C7-C8-O10-H23 179°", "relative_energy_kj_per_mol": 3.6}
{"conformer": "3", "shape": "C1-N2-C4-C5 84°; C5-C6-C7-C8 86°; C6-C7-C8-O9 7°; C7-C8-O10-H23 -179°", "relative_energy_kj_per_mol": 4.7}
{"conformer": "4", "shape": "C1-N2-C4-C5 -154°; C5-C6-C7-C8 76°; C6-C7-C8-O9 -109°; C7-C8-O10-H23 -177°", "relative_energy_kj_per_mol": 4.9}

CN(C)[C@H]1C[C@H]1CCO:

{"conformer": "1", "shape": "C1-N2-C4-C5 -156°; C5-C6-C7-C8 -79°; C6-C7-C8-O9 -63°; C7-C8-O9-H24 178°", "relative_energy_kj_per_mol": 0.0}
{"conformer": "2", "shape": "C1-N2-C4-C5 81°; C5-C6-C7-C8 -80°; C6-C7-C8-O9 -61°; C7-C8-O9-H24 -65°", "relative_energy_kj_per_mol": 1.2}
{"conformer": "3", "shape": "C1-N2-C4-C5 82°; C5-C6-C7-C8 -79°; C6-C7-C8-O9 -178°; C7-C8-O9-H24 -61°", "relative_energy_kj_per_mol": 1.2}
{"conformer": "4", "shape": "C1-N2-C4-C5 -179°; C5-C6-C7-C8 138°; C6-C7-C8-O9 -85°; C7-C8-O9-H24 29°; hydrogen bond O9-H···N2 1.95 Å", "relative_energy_kj_per_mol": 2.2}
{"conformer": "5", "shape": "C1-N2-C4-C5 77°; C5-C6-C7-C8 174°; C6-C7-C8-O9 61°; C7-C8-O9-H24 62°", "relative_energy_kj_per_mol": 3.4}

CN(C)[C@H]1C[C@@H]1CCO:

{"conformer": "1", "shape": "C1-N2-C4-C5 -153°; C5-C6-C7-C8 -157°; C6-C7-C8-O9 68°; C7-C8-O9-H24 -56°", "relative_energy_kj_per_mol": 0.0}
{"conformer": "2", "shape": "C1-N2-C4-C5 -152°; C5-C6-C7-C8 78°; C6-C7-C8-O9 62°; C7-C8-O9-H24 -68°", "relative_energy_kj_per_mol": 2.0}
{"conformer": "3", "shape": "C1-N2-C4-C5 -154°; C5-C6-C7-C8 -154°; C6-C7-C8-O9 180°; C7-C8-O9-H24 180°", "relative_energy_kj_per_mol": 2.6}
{"conformer": "4", "shape": "C1-N2-C4-C5 -152°; C5-C6-C7-C8 85°; C6-C7-C8-O9 64°; C7-C8-O9-H24 -176°", "relative_energy_kj_per_mol": 2.9}
{"conformer": "5", "shape": "C1-N2-C4-C5 -153°; C5-C6-C7-C8 83°; C6-C7-C8-O9 -179°; C7-C8-O9-H24 -180°", "relative_energy_kj_per_mol": 3.2}